Conformers, calculated (gas phase, atoms numbered as in the SMILES, hydrogens last, ±0.1 kcal/mol)

CC(=O)[C@H](N)C(=O)NCC(C)(C)C:

conformer,shape,energy above the lowest (kcal/mol)
1,C1-C2-C4-N5 -170°; C2-C4-N5-H18 1°; C2-C4-C6-O7 -67°; C4-C6-N8-C9 -177°; C6-N8-C9-C10 103°; hydrogen bond N5-H···O3 2.08 Å; hydrogen bond N8-H···N5 2.09 Å,0.00
2,C1-C2-C4-N5 -174°; C2-C4-N5-H18 4°; C2-C4-C6-O7 -69°; C4-C6-N8-C9 180°; C6-N8-C9-C10 -103°; hydrogen bond N5-H···O3 2.07 Å; hydrogen bond N8-H···N5 2.10 Å,0.23
3,C1-C2-C4-N5 180°; C2-C4-N5-H18 128°; C2-C4-C6-O7 -70°; C4-C6-N8-C9 179°; C6-N8-C9-C10 -102°; hydrogen bond N5-H···O3 2.07 Å; hydrogen bond N8-H···N5 2.11 Å,0.26
4,C1-C2-C4-N5 18°; C2-C4-N5-H18 122°; C2-C4-C6-O7 123°; C4-C6-N8-C9 173°; C6-N8-C9-C10 -99°; hydrogen bond N5-H···O7 2.09 Å; hydrogen bond N8-H···O3 2.16 Å,1.60

CC(=O)[C@H](N)C(=O)NCC(F)F:

conformer,shape,energy above the lowest (kcal/mol)
1,C1-C2-C4-N5 -172°; C2-C4-N5-H17 122°; C2-C4-C6-O7 -67°; C4-C6-N8-C9 179°; C6-N8-C9-C10 -80°; hydrogen bond N5-H···O3 2.08 Å; hydrogen bond N8-H···N5 2.11 Å,0.00
2,C1-C2-C4-N5 -179°; C2-C4-N5-H17 129°; C2-C4-C6-O7 -70°; C4-C6-N8-C9 179°; C6-N8-C9-C10 -81°; hydrogen bond N5-H···O3 2.07 Å; hydrogen bond N8-H···N5 2.12 Å,0.05
3,C1-C2-C4-N5 -168°; C2-C4-N5-H17 114°; C2-C4-C6-O7 -61°; C4-C6-N8-C9 -180°; C6-N8-C9-C10 86°; hydrogen bond N5-H···O3 2.09 Å; hydrogen bond N8-H···N5 2.10 Å,0.28
4,C1-C2-C4-N5 167°; C2-C4-N5-H17 140°; C2-C4-C6-O7 -77°; C4-C6-N8-C9 -172°; C6-N8-C9-C10 102°; hydrogen bond N5-H···O3 2.08 Å,1.12
5,C1-C2-C4-N5 176°; C2-C4-N5-H17 132°; C2-C4-C6-O7 -70°; C4-C6-N8-C9 177°; C6-N8-C9-C10 -108°; hydrogen bond N5-H···O3 2.07 Å; hydrogen bond N8-H···N5 2.10 Å,2.15

CC(=O)[C@H](N)C(=O)NCC1CC1:

conformer,shape,energy above the lowest (kcal/mol)
1,C1-C2-C4-N5 171°; C2-C4-N5-H17 139°; C2-C4-C6-O7 -75°; C4-C6-N8-C9 -176°; C6-N8-C9-C10 94°; hydrogen bond N5-H···O3 2.08 Å; hydrogen bond N8-H···N5 2.15 Å,0.00
2,C1-C2-C4-N5 -172°; C2-C4-N5-H17 122°; C2-C4-C6-O7 -68°; C4-C6-N8-C9 178°; C6-N8-C9-C10 -94°; hydrogen bond N5-H···O3 2.08 Å; hydrogen bond N8-H···N5 2.10 Å,0.10
3,C1-C2-C4-N5 -173°; C2-C4-N5-H17 2°; C2-C4-C6-O7 -68°; C4-C6-N8-C9 -179°; C6-N8-C9-C10 140°; hydrogen bond N5-H···O3 2.08 Å; hydrogen bond N8-H···N5 2.11 Å,0.43
4,C1-C2-C4-N5 173°; C2-C4-N5-H17 16°; C2-C4-C6-O7 -75°; C4-C6-N8-C9 176°; C6-N8-C9-C10 -91°; hydrogen bond N5-H···O3 2.08 Å; hydrogen bond N8-H···N5 2.14 Å,0.45
5,C1-C2-C4-N5 -169°; C2-C4-N5-H17 112°; C2-C4-C6-O7 -63°; C4-C6-N8-C9 178°; C6-N8-C9-C10 159°; hydrogen bond N5-H···O3 2.09 Å; hydrogen bond N8-H···N5 2.11 Å,0.48